Bond lengths and angles (calculated, isolated molecules, atoms numbered as in the SMILES, hydrogens last):

C#CNN[C@]1(O)c2nc(Nc3nnc(Cl)s3)sc2[C@]1(F)[C@@H](O)Cl

| bond | length (Å) |
| --- | --- |
| C1#C2 | 1.204 |
| C2-N3 | 1.355 |
| N3-N4 | 1.429 |
| N4-C5 | 1.438 |
| C5-O6 | 1.398 |
| C5-C7 | 1.514 |
| C7:N8 | 1.361 |
| N8:C9 | 1.313 |
| C9-N10 | 1.379 |
| N10-C11 | 1.365 |
| C11:N12 | 1.299 |
| N12:N13 | 1.374 |
| N13:C14 | 1.287 |
| C14-Cl15 | 1.699 |
| C14:S16 | 1.738 |
| C9:S17 | 1.762 |
| S17:C18 | 1.714 |
| C18-C19 | 1.499 |
| C19-F20 | 1.382 |
| C19-C21 | 1.523 |
| C21-O22 | 1.385 |
| C21-Cl23 | 1.780 |
| C19-C5 | 1.605 |
| C18:C7 | 1.349 |
| S16:C11 | 1.734 |

| angle | value (degrees) |
| --- | --- |
| C1-C2-N3 | 177.6 |
| C2-N3-N4 | 113.1 |
| N3-N4-C5 | 109.0 |
| N4-C5-O6 | 109.3 |
| N4-C5-C7 | 113.6 |
| N4-C5-C19 | 114.9 |
| O6-C5-C7 | 118.5 |
| O6-C5-C19 | 114.3 |
| C7-C5-C19 | 84.5 |
| C5-C7-N8 | 145.2 |
| C5-C7-C18 | 94.9 |
| N8-C7-C18 | 119.2 |
| C7-N8-C9 | 105.7 |
| N8-C9-N10 | 118.6 |

C#CNN[C@]1(O)c2nc(Nc3nnc(Cl)s3)sc2[C@@]1(F)[C@H](O)Cl

| bond | length (Å) |
| --- | --- |
| C1#C2 | 1.207 |
| C2-N3 | 1.354 |
| N3-N4 | 1.412 |
| N4-C5 | 1.446 |
| C5-O6 | 1.388 |
| C5-C7 | 1.518 |
| C7:N8 | 1.365 |
| N8:C9 | 1.305 |
| C9-N10 | 1.362 |
| N10-C11 | 1.378 |
| C11:N12 | 1.302 |
| N12:N13 | 1.372 |
| N13:C14 | 1.290 |
| C14-Cl15 | 1.703 |
| C14:S16 | 1.734 |
| C9:S17 | 1.770 |
| S17:C18 | 1.718 |
| C18-C19 | 1.496 |
| C19-F20 | 1.387 |
| C19-C21 | 1.516 |
| C21-O22 | 1.376 |
| C21-Cl23 | 1.811 |
| C19-C5 | 1.607 |
| C18:C7 | 1.349 |
| S16:C11 | 1.728 |

| angle | value (degrees) |
| --- | --- |
| C1-C2-N3 | 175.7 |
| C2-N3-N4 | 119.1 |
| N3-N4-C5 | 117.8 |
| N4-C5-O6 | 107.4 |
| N4-C5-C7 | 122.7 |
| N4-C5-C19 | 113.7 |
| O6-C5-C7 | 112.1 |
| O6-C5-C19 | 115.6 |
| C7-C5-C19 | 84.3 |
| C5-C7-N8 | 145.5 |
| C5-C7-C18 | 94.8 |
| N8-C7-C18 | 119.2 |
| C7-N8-C9 | 106.3 |
| N8-C9-N10 | 122.8 |

C#CNN[C@]1(O)c2nc(Nc3nnc(Cl)s3)sc2[C@@]1(F)[C@@H](O)Cl

| bond | length (Å) |
| --- | --- |
| C1#C2 | 1.206 |
| C2-N3 | 1.354 |
| N3-N4 | 1.423 |
| N4-C5 | 1.434 |
| C5-O6 | 1.397 |
| C5-C7 | 1.509 |
| C7:N8 | 1.366 |
| N8:C9 | 1.307 |
| C9-N10 | 1.361 |
| N10-C11 | 1.379 |
| C11:N12 | 1.301 |
| N12:N13 | 1.372 |
| N13:C14 | 1.291 |
| C14-Cl15 | 1.702 |
| C14:S16 | 1.733 |
| C9:S17 | 1.771 |
| S17:C18 | 1.719 |
| C18-C19 | 1.500 |
| C19-F20 | 1.383 |
| C19-C21 | 1.522 |
| C21-O22 | 1.367 |
| C21-Cl23 | 1.816 |
| C19-C5 | 1.626 |
| C18:C7 | 1.347 |
| S16:C11 | 1.727 |

| angle | value (degrees) |
| --- | --- |
| C1-C2-N3 | 178.4 |
| C2-N3-N4 | 113.3 |
| N3-N4-C5 | 113.5 |
| N4-C5-O6 | 111.7 |
| N4-C5-C7 | 115.4 |
| N4-C5-C19 | 116.4 |
| O6-C5-C7 | 113.3 |
| O6-C5-C19 | 113.3 |
| C7-C5-C19 | 84.3 |
| C5-C7-N8 | 144.8 |
| C5-C7-C18 | 95.4 |
| N8-C7-C18 | 119.5 |
| C7-N8-C9 | 106.1 |
| N8-C9-N10 | 122.9 |

CC[C@H]1C(=O)N[C@H]1CO

| bond | length (Å) |
| --- | --- |
| C1-C2 | 1.524 |
| C2-C3 | 1.518 |
| C3-C4 | 1.542 |
| C4=O5 | 1.204 |
| C4-N6 | 1.367 |
| N6-C7 | 1.462 |
| C7-C8 | 1.505 |
| C8-O9 | 1.421 |
| C7-C3 | 1.557 |

| angle | value (degrees) |
| --- | --- |
| C1-C2-C3 | 111.0 |
| C2-C3-C4 | 116.1 |
| C2-C3-C7 | 120.2 |
| C4-C3-C7 | 85.3 |
| C3-C4-O5 | 135.7 |
| C3-C4-N6 | 91.5 |
| O5-C4-N6 | 132.9 |
| C4-N6-C7 | 95.8 |
| N6-C7-C8 | 113.9 |
| N6-C7-C3 | 87.4 |
| C8-C7-C3 | 117.9 |
| C7-C8-O9 | 106.3 |

c1ccc2nc3c(cc2c1)CCCC3

| bond | length (Å) |
| --- | --- |
| C1:C2 | 1.414 |
| C2:C3 | 1.371 |
| C3:C4 | 1.416 |
| C4:N5 | 1.360 |
| N5:C6 | 1.317 |
| C6:C7 | 1.426 |
| C7:C8 | 1.371 |
| C8:C9 | 1.410 |
| C9:C10 | 1.417 |
| C7-C11 | 1.510 |
| C11-C12 | 1.523 |
| C12-C13 | 1.522 |
| C13-C14 | 1.522 |
| C10:C1 | 1.371 |
| C9:C4 | 1.415 |
| C14-C6 | 1.508 |

| angle | value (degrees) |
| --- | --- |
| C2-C1-C10 | 120.3 |
| C1-C2-C3 | 120.6 |
| C2-C3-C4 | 120.3 |
| C3-C4-N5 | 118.4 |
| C3-C4-C9 | 119.2 |
| N5-C4-C9 | 122.4 |
| C4-N5-C6 | 118.8 |
| N5-C6-C7 | 123.3 |
| N5-C6-C14 | 116.0 |
| C7-C6-C14 | 120.6 |
| C6-C7-C8 | 117.7 |
| C6-C7-C11 | 121.3 |
| C8-C7-C11 | 120.9 |
| C7-C8-C9 | 120.5 |

CSc1ccccc1NC(=O)c1cnn[nH]1

| bond | length (Å) |
| --- | --- |
| C1-S2 | 1.811 |
| S2-C3 | 1.772 |
| C3:C4 | 1.391 |
| C4:C5 | 1.389 |
| C5:C6 | 1.389 |
| C6:C7 | 1.390 |
| C7:C8 | 1.395 |
| C8-N9 | 1.400 |
| N9-C10 | 1.358 |
| C10=O11 | 1.220 |
| C10-C12 | 1.477 |
| C12:C13 | 1.376 |
| C13:N14 | 1.358 |
| N14:N15 | 1.308 |
| N15:N16 | 1.331 |
| C8:C3 | 1.408 |
| N16:C12 | 1.348 |

| angle | value (degrees) |
| --- | --- |
| C1-S2-C3 | 99.4 |
| S2-C3-C4 | 119.7 |
| S2-C3-C8 | 120.7 |
| C4-C3-C8 | 119.6 |
| C3-C4-C5 | 120.6 |
| C4-C5-C6 | 119.4 |
| C5-C6-C7 | 121.1 |
| C6-C7-C8 | 119.5 |
| C7-C8-N9 | 123.1 |
| C7-C8-C3 | 119.8 |
| N9-C8-C3 | 117.1 |
| C8-N9-C10 | 128.8 |
| N9-C10-O11 | 126.1 |
| N9-C10-C12 | 113.7 |